**Reaction energies, calculated (isolated molecules, 298.15 K, ±0.7 kcal/mol)**

reaction,ΔH (kcal/mol)
C#Cc1cccc(C=C)c1Cl + hydrogen chloride (Cl) ⇌ C#Cc1cccc(C=C)c1 + chlorine (ClCl),27.5
C#Cc1ccc([N+](=O)[O-])c(C=C)c1 + water (O) ⇌ C#Cc1cccc(C=C)c1 + nitric acid (O[N+](=O)[O-]),26.2
C#Cc1cc(C=C)cc([N+](=O)[O-])c1 + water (O) ⇌ C#Cc1cccc(C=C)c1 + nitric acid (O[N+](=O)[O-]),29.6
C#Cc1cc(C=C)ccc1Cl + hydrogen chloride (Cl) ⇌ C#Cc1cccc(C=C)c1 + chlorine (ClCl),28.3
C#Cc1cccc(C(C)O)c1 ⇌ C#Cc1cccc(C=C)c1 + water (O),10.0
C#Cc1cccc(CCCl)c1 ⇌ C#Cc1cccc(C=C)c1 + hydrogen chloride (Cl),13.0
C#Cc1cccc(C(C)Cl)c1 ⇌ C#Cc1cccc(C=C)c1 + hydrogen chloride (Cl),14.2
C#Cc1cccc(C)c1 + ethylene (C=C) ⇌ C#Cc1cccc(C=C)c1 + methane (C),-6.7